## Reaction enthalpies from bond strengths (calculated, gas phase, 298.15 K, bond dissociation enthalpies in kJ/mol, from a machine-learned potential, ±2 kJ/mol)

CCOC(=O)C(N)OC(C)=O + BrBr -> CC(=O)OBr + CCOC(=O)C(N)Br
Broken: O-C in CCOC(=O)C(N)OC(C)=O 302, Br-Br in BrBr 192
Formed: O-Br in CC(=O)OBr 178, C-Br in CCOC(=O)C(N)Br 226
ΔH = 494 - 404 = 90 kJ/mol

CCOC(=O)C(N)S(C)(=O)=O + CCl -> C + CS(=O)(=O)C(N)C(=O)OCCCl
Broken: H-C in CCOC(=O)C(N)S(C)(=O)=O 432, C-Cl in CCl 350
Formed: H-C in C 438, C-Cl in CS(=O)(=O)C(N)C(=O)OCCCl 352
ΔH = 782 - 790 = -8 kJ/mol

CN(C)C(N)C(=O)OCC#N + S -> CN(C)C(N)C(=O)OCS + C#N
Broken: C-C in CN(C)C(N)C(=O)OCC#N 476, S-H in S 380
Formed: C-S in CN(C)C(N)C(=O)OCS 310, C-H in C#N 528
ΔH = 856 - 838 = 18 kJ/mol